**Vibrations of CC[P@@](C)N1[C@@H](C(C)(C)SC)O[C@](N)(C(=O)O)[C@@]1(SC)N(C)C, C14H30N3O3PS2 (computed, isolated molecules, harmonic)**

Harmonic vibrations (cm^-1): 22, 49, 57, 71, 84, 88, 102, 112, 122, 133, 139, 142, 145, 160, 175, 179, 192, 198, 206, 209, 221, 222, 232, 248, 251, 254, 264, 273, 282, 289, 304, 318, 323, 339, 342, 355, 362, 372, 384, 392, 426, 432, 472, 514, 534, 565, 600, 604, 644, 666, 669, 712, 729, 739, 747, 766, 772, 800, 843, 868, 886, 891, 905, 930, 937, 965, 973, 976, 979, 986, 992, 993, 1008, 1019, 1028, 1045, 1064, 1079, 1084, 1129, 1141, 1160, 1177, 1190, 1201, 1209, 1239, 1256, 1264, 1272, 1282, 1312, 1340, 1347, 1353, 1366, 1373, 1398, 1405, 1416, 1420, 1427, 1448, 1453, 1467, 1469, 1474, 1475, 1480, 1487, 1487, 1489, 1499, 1504, 1504, 1507, 1511, 1514, 1517, 1526, 1535, 1655, 1837, 2991, 2999, 3006, 3026, 3028, 3030, 3033, 3035, 3043, 3056, 3062, 3072, 3097, 3104, 3111, 3113, 3117, 3118, 3137, 3145, 3147, 3151, 3156, 3161, 3168, 3190, 3215, 3496, 3590, 3667
Zero-point energy: 12.165 eV
Entropy at 298.15 K (vibrations below 60 cm^-1 counted as 60): 753.8 J/(mol K)
Rotational constants (GHz): 0.294, 0.209, 0.170